# Bonds broken and formed (computed, isolated molecules, 298.15 K, bond dissociation enthalpies in kcal/mol, ±0.5 kcal/mol)

Oc1cocc1Cl + ammonia (N) → Nc1cocc1Cl + water (O); broken C-O in Oc1cocc1Cl 115.4, N-H in ammonia (N) 107.2; formed C-N in Nc1cocc1Cl 109.4, O-H in water (O) 118.6; ΔH 222.6 - 228.0 = -5.4 kcal/mol